# Bond lengths and angles of C=CBCC(C)=O (computed, gas phase, atoms numbered as in the SMILES, hydrogens last)

bond	length (Å)
C1=C2	1.345
C2-B3	1.538
B3-C4	1.575
C4-C5	1.502
C5-C6	1.508
C5=O7	1.213

angle	value (degrees)
C1-C2-B3	120.0
C2-B3-C4	123.9
B3-C4-C5	114.1
C4-C5-C6	116.5
C4-C5-O7	121.8
C6-C5-O7	121.7